Computed reaction energies (isolated molecules, 298.15 K, ±4 kJ/mol):

| reaction | heat of reaction (kJ/mol) | Gibbs energy of reaction (kJ/mol) |
| --- | --- | --- |
| C[Si](C)(C)C(=O)CCC(=O)OC(F)(F)F + methane (C) ⇌ CCCC(=O)[Si](C)(C)C + O=COC(F)(F)F | 53 | 41 |
| C[Si](C)(C)C(=O)CCC(=O)OC(F)(F)F + hydrogen cyanide (C#N) ⇌ C[Si](C)(C)C(O)(C#N)CCC(=O)OC(F)(F)F | -62 | -15 |
| C[Si](C)(C)C(=O)CCC(=O)OC(F)(F)F + chlorine (ClCl) ⇌ C[Si](C)(C)C(=O)CC(Cl)C(=O)OC(F)(F)F + hydrogen chloride (Cl) | -103 | -100 |
| C[Si](C)(C)C(=O)CCC(=O)OC(F)(F)F + hydrogen ([H][H]) ⇌ C[Si](C)(C)C(O)CCC(=O)OC(F)(F)F | -66 | -30 |
| C[Si](C)(C)C(=O)CCC(=O)OC(F)(F)F + chlorine (ClCl) ⇌ C[Si](C)(CCl)C(=O)CCC(=O)OC(F)(F)F + hydrogen chloride (Cl) | -106 | -103 |
| C[Si](C)(C)C(=O)CCC(=O)OC(F)(F)F + hydroxylamine (NO) ⇌ C[Si](C)(C)C(CCC(=O)OC(F)(F)F)=NO + water (O) | -66 | -59 |
| C[Si](C)(C)C(=O)CCC(=O)OC(F)(F)F + methane (C) ⇌ CC(=O)OC(F)(F)F + CCC(=O)[Si](C)(C)C | 17 | 1 |
| C[Si](C)(C)C(=O)CCC(=O)OC(F)(F)F + water (O) ⇌ C[Si](C)(C)C(=O)CCC(=O)O + OC(F)(F)F | -26 | -35 |